Heats of reaction, computed (isolated molecules, 298.15 K, ±3 kJ/mol):

| reaction | reaction enthalpy (kJ/mol) | ΔG (kJ/mol) | log10 K |
| --- | --- | --- | --- |
| COCOC(=O)NCC(C)C + methane, C = isobutane, CC(C)C + CNC(=O)OCOC | 25 | 15 | -2.6 |
| COCOC(=O)NCC(C)C + chlorine, ClCl = COCOC(=O)NC(Cl)C(C)C + hydrogen chloride, Cl | -129 | -122 | 21.5 |
| COCOC(=O)NCC(C)C + chlorine, ClCl = CC(C)CNC(=O)OCOCCl + hydrogen chloride, Cl | -133 | -127 | 22.3 |
| COCOC(=O)NCC(C)C + water, O = CC(C)CN + COCOC(=O)O | 41 | 35 | -6.2 |
| COCOC(=O)NCC(C)C + water, O = CC(C)CNC(=O)O + COCO | 4 | -3 | 0.5 |
| COCOC(=O)NCC(N)=O + chlorine, ClCl = COCOC(=O)NC(Cl)C(N)=O + hydrogen chloride, Cl | -116 | -115 | 20.1 |
| COCOC(=O)NCC(N)=O + water, O = COCOC(=O)NCC(=O)O + ammonia, N | 16 | 18 | -3.2 |
| COCOC(=O)NCC(N)=O + water, O = COCOC(=O)O + NCC(N)=O | 34 | 26 | -4.6 |
| COCOC(=O)NCC(N)=O + methane, C = CCNC(=O)OCOC + formamide, NC=O | 37 | 24 | -4.3 |
| COCOC(=O)NCC(N)=O + chlorine, ClCl = NC(=O)CNC(=O)OCOCCl + hydrogen chloride, Cl | -124 | -122 | 21.4 |
| COCOC(=O)NCC(N)=O + methane, C = acetamide, CC(N)=O + CNC(=O)OCOC | 26 | 6 | -1.0 |
| COCOC(=O)NCC(N)=O + water, O = COCO + NC(=O)CNC(=O)O | 5 | -1 | 0.1 |
| COCOC(=O)NCC1CC1 + methane, C = methylcyclopropane, CC1CC1 + CNC(=O)OCOC | 26 | 12 | -2.1 |
| COCOC(=O)NCC1CC1 + water, O = COCOC(=O)O + aminomethylcyclopropane, NCC1CC1 | 39 | 32 | -5.7 |
| COCOC(=O)NCC1CC1 + water, O = COCO + O=C(O)NCC1CC1 | 5 | -3 | 0.5 |
| COCOC(=O)NCC1CC1 + chlorine, ClCl = COC(Cl)OC(=O)NCC1CC1 + hydrogen chloride, Cl | -129 | -127 | 22.2 |
| COCOC(=O)NCC1CC1 + chlorine, ClCl = COCOC(=O)NCC1(Cl)CC1 + hydrogen chloride, Cl | -130 | -126 | 22.1 |
| COCOC(=O)NCC1CC1 + hydrogen, [H][H] = COCOC(=O)NCC(C)C | -158 | -126 | 22.1 |
| COCOC(=O)NCC1CC1 + hydrogen, [H][H] = CCCCNC(=O)OCOC | -143 | -112 | 19.7 |
| COCOC(=O)NCC=O + hydrogen, [H][H] = COCOC(=O)NCCO | -73 | -35 | 6.1 |
| COCOC(=O)NCC=O + methane, C = acetaldehyde, CC=O + CNC(=O)OCOC | 20 | 7 | -1.3 |
| COCOC(=O)NCC=O + methylamine, CN = CN=CCNC(=O)OCOC + water, O | -22 | -16 | 2.8 |
| COCOC(=O)NCC=O + chlorine, ClCl = O=CCNC(=O)OCOCCl + hydrogen chloride, Cl | -126 | -122 | 21.4 |
| COCOC(=O)NCC=O + hydrogen cyanide, C#N = COCOC(=O)NCC(O)C#N | -60 | -10 | 1.8 |
| COCOC(=O)NCC=O + water, O = COCOC(=O)O + NCC=O | 35 | 29 | -5.1 |
| COCOC(=O)NCC=O + hydrogen peroxide, OO = COCOC(=O)NCC(=O)O + water, O | -362 | -352 | 61.6 |
| COCOC(=O)NCC=O + hydroxylamine, NO = COCOC(=O)NCC=NO + water, O | -48 | -40 | 7.0 |
| COCOC(=O)NCCN + chlorine, ClCl = COC(Cl)OC(=O)NCCN + hydrogen chloride, Cl | -134 | -130 | 22.7 |
| COCOC(=O)NCCN + water, O = COCO + NCCNC(=O)O | 0 | -5 | 0.8 |
| COCOC(=O)NCCN + water, O = COCOC(=O)O + NCCN | 37 | 33 | -5.8 |
| COCOC(=O)NCCN + chlorine, ClCl = COCOC(=O)NCC(N)Cl + hydrogen chloride, Cl | -147 | -143 | 25.1 |
| COCOC(=O)NCCN + methane, C = ethylamine, CCN + CNC(=O)OCOC | 26 | 14 | -2.4 |
| COCOC(=O)NCCN + methane, C = CCNC(=O)OCOC + methylamine, CN | 20 | 12 | -2.1 |
| COCOC(=O)NCNC(C)=O + chlorine, ClCl = COC(Cl)OC(=O)NCNC(C)=O + hydrogen chloride, Cl | -126 | -124 | 21.7 |
| COCOC(=O)NCNC(C)=O + methane, C = ethane, CC + COCOC(=O)NCNC=O | 43 | 40 | -7.0 |
| COCOC(=O)NCNC(C)=O + chlorine, ClCl = CC(=O)NCNC(=O)OCOCCl + hydrogen chloride, Cl | -126 | -122 | 21.4 |
| COCOC(=O)NCNC(C)=O + water, O = CC(=O)NCNC(=O)O + COCO | 5 | -3 | 0.5 |
| COCOC(=O)NCNC(C)=O + water, O = acetic acid, CC(=O)O + COCOC(=O)NCN | 26 | 18 | -3.2 |
| COCOC(=O)NCOC(C)=O + methane, C = ethane, CC + COCOC(=O)NCOC=O | 48 | 45 | -7.9 |
| COCOC(=O)NCOC(C)=O + water, O = acetic acid, CC(=O)O + COCOC(=O)NCO | 16 | 8 | -1.3 |
| COCOC(=O)NCOC(C)=O + chlorine, ClCl = COCOC(=O)NC(Cl)OC(C)=O + hydrogen chloride, Cl | -109 | -108 | 18.9 |
| COCOC(=O)NCOC(C)=O + water, O = CC(=O)OCN + COCOC(=O)O | 33 | 23 | -4.1 |
| COCOC(=O)NCOC(C)=O + water, O = CC(=O)OCNC(=O)O + COCO | 5 | -2 | 0.4 |
| COCOC(=O)NCOC(C)=O + chlorine, ClCl = CC(=O)OCNC(=O)OCOCCl + hydrogen chloride, Cl | -125 | -121 | 21.3 |
| COCOC(=O)NCS + water, O = COCO + O=C(O)NCS | 6 | -1 | 0.2 |
| COCOC(=O)NCS + chlorine, ClCl = COC(Cl)OC(=O)NCS + hydrogen chloride, Cl | -125 | -123 | 21.6 |
| COCOC(=O)NCS + chlorine, ClCl = COCOC(=O)NC(S)Cl + hydrogen chloride, Cl | -107 | -107 | 18.7 |
| COCOC(=O)NCS + water, O = COCOC(=O)O + NCS | 35 | 27 | -4.7 |